## Proton affinities (computed, gas phase, 298.15 K, from a machine-learned potential, ±1.8 kJ/mol)

### Fc1c[nH]c(C(F)(F)F)n1

ion formed: atom; proton affinity (kJ/mol)
Fc1c[nH]c(C(F)(F)F)[nH+]1: N; 853

### Fc1c[nH]c(Cl)n1

Fc1c[nH]c(Cl)[nH+]1: N; 878

### Fc1c[nH]c(S)n1

Fc1c[nH]c([SH2+])n1: S; 739

### Fc1c[nH]cn1

Fc1c[nH]c[nH+]1: N; 899